Bonds broken and formed, computed (gas phase, 298.15 K, bond dissociation enthalpies in kJ/mol, ±2 kJ/mol)

CC(=O)CC(=S)c1ccncc1 + ammonia (N) → acetamide (CC(N)=O) + CC(=S)c1ccncc1: ΔH -42.0 kJ/mol
  broken: C-C in CC(=O)CC(=S)c1ccncc1 271.7, N-H in ammonia (N) 448.6
  formed: C-N in acetamide (CC(N)=O) 410.2, C-H in CC(=S)c1ccncc1 352.1